Bond strengths of CSCOC(=O)OCCCl, computed (isolated molecules, 298.15 K, from a machine-learned potential, ±0.5 kcal/mol)

bond	radicals formed	bond dissociation enthalpy (kcal/mol)
C-O	CSCO[C]=O + [O]CCCl	102.1
C-O	CSC[O] + O=[C]OCCCl	100.4
C-H	CSCOC(=O)O[CH]CCl + hydrogen atom ([H])	98.0
C-H	CSCOC(=O)OC[CH]Cl + hydrogen atom ([H])	97.6
C-H	CS[CH]OC(=O)OCCCl + hydrogen atom ([H])	95.6
C-H	[CH2]SCOC(=O)OCCCl + hydrogen atom ([H])	95.4
C-C	[CH2]OC(=O)OCSC + [CH2]Cl	89.1
C-O	CSCOC([O])=O + [CH2]CCl	88.9
C-Cl	[CH2]COC(=O)OCSC + chlorine atom ([Cl])	84.6
C-O	[CH2]SC + [O]C(=O)OCCCl	82.5
C-S	methyl radical ([CH3]) + O=C(OC[S])OCCCl	74.3
C-S	C[S] + [CH2]OC(=O)OCCCl	73.1